Enthalpies of homolysis of CC(=N)[SiH3] (computed, gas phase, 298.15 K, ±0.016 eV):

bond: radicals formed, enthalpy of homolysis (eV)
C-H: [CH2]C(=N)[SiH3] + [H], 3.987
Si-H: CC(=N)[SiH2] + [H], 3.903
N-H: CC(=[N])[SiH3] + [H], 3.677
C-C: [CH3] + N=[C][SiH3], 3.544
C-Si: C[C]=N + [SiH3], 3.388